**Calculated enthalpies of homolysis (gas phase, 298.15 K, some bonds left out, from a machine-learned potential, ±0.5 kcal/mol)**

CC(=O)CC(C)(Oc1ccccc1N)c1nnc[nH]1

bond: radicals formed; enthalpy of homolysis (kcal/mol)
C-O: C[C](CC(C)=O)c1nnc[nH]1 + Nc1ccccc1[O]; 44.4
C-C: [CH2]C(C)=O + C[C](Oc1ccccc1N)c1nnc[nH]1; 70.8
C-C: CC(=O)C[C](Oc1ccccc1N)c1nnc[nH]1 + [CH3]; 75.7
C-C: C[C]=O + [CH2]C(C)(Oc1ccccc1N)c1nnc[nH]1; 84.0
C-C: [CH3] + CC(C[C]=O)(Oc1ccccc1N)c1nnc[nH]1; 85.3
N-H: CC(=O)CC(C)(Oc1ccccc1[NH])c1nnc[nH]1 + [H]; 87.1
C-H: CC(=O)[CH]C(C)(Oc1ccccc1N)c1nnc[nH]1 + [H]; 93.5
C-H: [CH2]C(=O)CC(C)(Oc1ccccc1N)c1nnc[nH]1 + [H]; 95.4
C-H: [CH2]C(CC(C)=O)(Oc1ccccc1N)c1nnc[nH]1 + [H]; 99.7
C-O: CC(=O)CC(C)([O])c1nnc[nH]1 + Nc1[c]cccc1; 100.6
C-N: CC(=O)CC(C)(Oc1[c]cccc1)c1nnc[nH]1 + [NH2]; 103.6
N-H: CC(=O)CC(C)(Oc1ccccc1N)C1=NN=C[N]1 + [H]; 105.7
C-C: C[C](CC(C)=O)Oc1ccccc1N + [c]1nnc[nH]1; 106.5
C-H: CC(=O)CC(C)(Oc1[c]cccc1N)c1nnc[nH]1 + [H]; 110.0
C-H: CC(=O)CC(C)(Oc1ccc[c]c1N)c1nnc[nH]1 + [H]; 113.2
C-H: CC(=O)CC(C)(Oc1cc[c]cc1N)c1nnc[nH]1 + [H]; 113.3
C-H: CC(=O)CC(C)(Oc1c[c]ccc1N)c1nnc[nH]1 + [H]; 113.5
C-H: CC(=O)CC(C)(Oc1ccccc1N)c1nn[c][nH]1 + [H]; 117.6

O=NOCC(=O)NCCc1ccccc1

N-O: [N]=O + [O]CC(=O)NCCc1ccccc1; 40.8
C-O: [O]N=O + [CH2]C(=O)NCCc1ccccc1; 56.4
C-C: [CH2]NC(=O)CON=O + [CH2]c1ccccc1; 73.3
C-C: [CH2]ON=O + O=[C]NCCc1ccccc1; 86.1
C-H: O=NOCC(=O)NC[CH]c1ccccc1 + [H]; 91.1
C-H: O=NOCC(=O)N[CH]Cc1ccccc1 + [H]; 93.7
C-N: O=[C]CON=O + [NH]CCc1ccccc1; 101.4
C-N: [NH]C(=O)CON=O + [CH2]Cc1ccccc1; 101.8
C-C: [CH2]CNC(=O)CON=O + [c]1ccccc1; 105.2
N-H: O=NOCC(=O)[N]CCc1ccccc1 + [H]; 111.5
C-H: O=NOCC(=O)NCCc1[c]cccc1 + [H]; 112.4
C-H: O=NOCC(=O)NCCc1c[c]ccc1 + [H]; 112.6
C-H: O=NOCC(=O)NCCc1cc[c]cc1 + [H]; 113.0

COS(=O)(=O)OCC(F)F

O-S: CO[S](=O)=O + [O]CC(F)F; 84.1
O-S: C[O] + O=[S](=O)OCC(F)F; 85.5
C-O: COS([O])(=O)=O + [CH2]C(F)F; 88.0
C-O: [CH3] + [O]S(=O)(=O)OCC(F)F; 89.2
C-C: [CH2]OS(=O)(=O)OC + F[CH]F; 93.9
C-H: COS(=O)(=O)O[CH]C(F)F + [H]; 101.1
C-H: [CH2]OS(=O)(=O)OCC(F)F + [H]; 102.2
C-H: COS(=O)(=O)OC[C](F)F + [H]; 102.4
C-F: COS(=O)(=O)OC[CH]F + [F]; 118.6

CN(C)C1C=CC(Cl)C=C1

C-N: C[N]C + ClC1C=C[CH]C=C1; 53.4
C-Cl: CN(C)C1C=C[CH]C=C1 + [Cl]; 60.7
C-H: CN(C)C1C=C[C](Cl)C=C1 + [H]; 75.2
C-N: [CH3] + C[N]C1C=CC(Cl)C=C1; 79.8
C-H: [CH2]N(C)C1C=CC(Cl)C=C1 + [H]; 91.4
C-H: CN(C)C1[C]=CC(Cl)C=C1 + [H]; 109.5
C-H: CN(C)C1C=[C]C(Cl)C=C1 + [H]; 110.5

C=C(C)C=CC([SiH3])C=O

C-Si: C=C(C)C=C[CH]C=O + [SiH3]; 62.7
C-C: C=C(C)C=C[CH][SiH3] + [CH]=O; 63.9
C-H: C=C(C)C=C[C]([SiH3])C=O + [H]; 77.4
C-H: C=C(C)C=CC([SiH3])[C]=O + [H]; 89.1
C-C: C=[C]C=CC([SiH3])C=O + [CH3]; 90.7
Si-H: C=C(C)C=CC([SiH2])C=O + [H]; 91.5
C-H: [CH2]C(=C)C=CC([SiH3])C=O + [H]; 91.8
C-C: [CH]=CC(=C)C + O=C[CH][SiH3]; 93.6
C-H: C=C(C)[C]=CC([SiH3])C=O + [H]; 103.8
C-H: C=C(C)C=[C]C([SiH3])C=O + [H]; 109.3
C-H: [CH]=C(C)C=CC([SiH3])C=O + [H]; 112.7
C-C: C=[C]C + [CH]=CC([SiH3])C=O; 114.2

COC(=O)NC(=S)NN

N-N: COC(=O)NC([NH])=S + [NH2]; 64.5
C-O: [CH3] + NNC(=S)NC([O])=O; 78.9
C-N: COC(=O)N[C]=S + [NH]N; 82.7
N-H: COC(=O)NC(=S)N[NH] + [H]; 84.5
N-H: COC(=O)NC(=S)[N]N + [H]; 86.1
C-N: CO[C]=O + [NH]C(=S)NN; 95.9
N-H: COC(=O)[N]C(=S)NN + [H]; 97.8
C-N: COC([NH])=O + NN[C]=S; 100.0
C-H: [CH2]OC(=O)NC(=S)NN + [H]; 100.2
C-O: C[O] + NNC(=S)N[C]=O; 102.1